**Bond lengths and angles, computed (gas phase, atoms numbered as in the SMILES, hydrogens last)**

**COc1cccc2ccc(C(C)C)cc12**

bond	length (Å)
C1-O2	1.413
O2-C3	1.359
C3:C4	1.374
C4:C5	1.415
C5:C6	1.367
C6:C7	1.418
C7:C8	1.416
C8:C9	1.370
C9:C10	1.417
C10-C11	1.510
C11-C12	1.528
C11-C13	1.528
C10:C14	1.375
C14:C15	1.415
C15:C3	1.427
C15:C7	1.414

angle	value (degrees)
C1-O2-C3	116.8
O2-C3-C4	124.5
O2-C3-C15	114.9
C4-C3-C15	120.6
C3-C4-C5	119.8
C4-C5-C6	121.1
C5-C6-C7	119.9
C6-C7-C8	121.9
C6-C7-C15	119.9
C8-C7-C15	118.2
C7-C8-C9	121.0
C8-C9-C10	121.1
C9-C10-C11	120.4
C9-C10-C14	118.7

**N#CCOc1oc(CO)c(Br)c1F**

bond	length (Å)
N1#C2	1.156
C2-C3	1.469
C3-O4	1.427
O4-C5	1.339
C5:O6	1.357
O6:C7	1.370
C7-C8	1.481
C8-O9	1.419
C7:C10	1.358
C10-Br11	1.857
C10:C12	1.428
C12-F13	1.320
C12:C5	1.352

angle	value (degrees)
N1-C2-C3	179.0
C2-C3-O4	111.5
C3-O4-C5	113.9
O4-C5-O6	118.0
O4-C5-C12	131.9
O6-C5-C12	110.1
C5-O6-C7	107.6
O6-C7-C8	117.7
O6-C7-C10	109.2
C8-C7-C10	133.0
C7-C8-O9	113.0
C7-C10-Br11	127.5
C7-C10-C12	106.7
Br11-C10-C12	125.8

**CC(C)[C@H](C#N)[C@](Cl)(c1ncno1)c1nnc(OC(F)(F)F)o1**

bond	length (Å)
C1-C2	1.524
C2-C3	1.526
C2-C4	1.545
C4-C5	1.466
C5#N6	1.156
C4-C7	1.555
C7-Cl8	1.785
C7-C9	1.504
C9:N10	1.294
N10:C11	1.375
C11:N12	1.301
N12:O13	1.401
C7-C14	1.495
C14:N15	1.283
N15:N16	1.404
N16:C17	1.283
C17-O18	1.334
O18-C19	1.382
C19-F20	1.317
C19-F21	1.314
C19-F22	1.317
C17:O23	1.340
O13:C9	1.329
O23:C14	1.362

angle	value (degrees)
C1-C2-C3	110.6
C1-C2-C4	114.5
C3-C2-C4	108.3
C2-C4-C5	110.9
C2-C4-C7	116.4
C5-C4-C7	110.0
C4-C5-N6	177.2
C4-C7-Cl8	112.5
C4-C7-C9	109.7
C4-C7-C14	108.8
Cl8-C7-C9	109.7
Cl8-C7-C14	107.9
C9-C7-C14	108.1
C7-C9-N10	125.2

**CC(C)[C@H](C#N)[C@@](Cl)(c1ncno1)c1nnc(OC(F)(F)F)o1**

bond	length (Å)
C1-C2	1.525
C2-C3	1.524
C2-C4	1.553
C4-C5	1.465
C5#N6	1.156
C4-C7	1.550
C7-Cl8	1.796
C7-C9	1.501
C9:N10	1.294
N10:C11	1.374
C11:N12	1.301
N12:O13	1.397
C7-C14	1.491
C14:N15	1.285
N15:N16	1.404
N16:C17	1.284
C17-O18	1.333
O18-C19	1.382
C19-F20	1.313
C19-F21	1.317
C19-F22	1.317
C17:O23	1.340
O13:C9	1.329
O23:C14	1.360

angle	value (degrees)
C1-C2-C3	110.3
C1-C2-C4	114.0
C3-C2-C4	108.4
C2-C4-C5	110.8
C2-C4-C7	114.1
C5-C4-C7	111.3
C4-C5-N6	177.1
C4-C7-Cl8	109.4
C4-C7-C9	109.1
C4-C7-C14	112.7
Cl8-C7-C9	106.2
Cl8-C7-C14	108.9
C9-C7-C14	110.3
C7-C9-N10	126.7